## Bond dissociation enthalpies of C#CCCCCCN (computed, gas phase, 298.15 K, from a machine-learned potential, ±0.5 kcal/mol)

bond  radicals formed                      bond dissociation enthalpy (kcal/mol)
C-C   [C]#C + [CH2]CCCCN                   125.3
C-C   C#C[CH2] + [CH2]CCCN                 78.6
C-C   C#CC[CH2] + [CH2]CCN                 89.9
C-C   C#CCC[CH2] + [CH2]CN                 89.2
C-C   C#CCCC[CH2] + [CH2]N                 81.7
C-N   C#CCCCC[CH2] + amino radical, [NH2]  85.3
C-H   [C]#CCCCCCN + hydrogen atom, [H]     133.1
C-H   C#C[CH]CCCCN + hydrogen atom, [H]    89.0
C-H   C#CC[CH]CCCN + hydrogen atom, [H]    99.9
C-H   C#CCC[CH]CCN + hydrogen atom, [H]    99.0
C-H   C#CCCC[CH]CN + hydrogen atom, [H]    99.1
C-H   C#CCCCC[CH]N + hydrogen atom, [H]    92.1
N-H   C#CCCCCC[NH] + hydrogen atom, [H]    99.1